Calculated positions (Å), a relaxed molecule. Atoms in the order of the SMILES, hydrogens last

CC(C)(C)[C@@H](N)C(=O)NC[SiH3]

Bonds of each atom but hydrogen, with their lengths:
C1: C2 1.53, H12 1.09, H13 1.09, H14 1.09
C2: C1 1.53, C3 1.53, C4 1.53, C5 1.55
C3: C2 1.53, H15 1.09, H16 1.08, H17 1.09
C4: C2 1.53, H18 1.09, H19 1.09, H20 1.09
C5: C2 1.55, N6 1.47, C7 1.53, H21 1.09
N6: C5 1.47, H22 1.01, H23 1.01
C7: C5 1.53, O8 1.22, N9 1.35
O8: C7 1.22
N9: C7 1.35, C10 1.45, H24 1.01
C10: N9 1.45, Si11 1.89, H25 1.09, H26 1.09
Si11: C10 1.89, H27 1.48, H28 1.47, H29 1.48

Angles: C1–C2–C3 110°, C1–C2–C4 109°, C1–C2–C5 112°, C3–C2–C4 108°, C3–C2–C5 109°, C4–C2–C5 109°, C2–C5–N6 111°, C2–C5–C7 111°, N6–C5–C7 109°, C5–C7–O8 122°, C5–C7–N9 115°, O8–C7–N9 123°, C7–N9–C10 122°, N9–C10–Si11 111°

C5 [C@@H]: H21, N6, C7 clockwise seen from C2

{"atoms": ["C", "C", "C", "C", "C", "N", "C", "O", "N", "C", "Si", "H", "H", "H", "H", "H", "H", "H", "H", "H", "H", "H", "H", "H", "H", "H", "H", "H", "H"],
 "positions": [[-1.27, -0.66, 0.81], [-0.53, -1.43, -0.28], [0.48, -2.39, 0.36], [-1.53, -2.27, -1.08], [0.21, -0.48, -1.25], [-0.74, 0.33, -2.02], [1.17, 0.45, -0.5], [2.26, 0.06, -0.1], [0.72, 1.71, -0.32], [1.46, 2.68, 0.47], [0.75, 2.84, 2.21], [-1.86, -1.35, 1.41], [-1.94, 0.08, 0.38], [-0.57, -0.15, 1.47], [1.24, -1.85, 0.92], [0.99, -2.98, -0.39], [-0.05, -3.06, 1.04], [-1.93, -3.06, -0.44], [-1.06, -2.74, -1.94], [-2.38, -1.68, -1.42], [0.85, -1.1, -1.88], [-1.42, -0.27, -2.47], [-0.25, 0.82, -2.76], [-0.22, 1.9, -0.63], [1.47, 3.64, -0.04], [2.49, 2.32, 0.52], [-0.67, 3.24, 2.11], [0.84, 1.54, 2.9], [1.49, 3.87, 2.97]]}